Computed tautomeric equilibria (gas phase, 298.15 K, from a machine-learned potential, ±2 kJ/mol)

{"tautomer_a": "CN1CCCC1=C(O)O", "tautomer_b": "CN1CCCC1C(=O)O", "delta_h_a_to_b_kj_per_mol": -109.8, "delta_g_a_to_b_kj_per_mol": -107.5}
{"tautomer_a": "CC(C)=C1N=C(C2CC2)C=CN1", "tautomer_b": "CC(C)c1nccc(C2CC2)n1", "delta_h_a_to_b_kj_per_mol": -96.8, "delta_g_a_to_b_kj_per_mol": -92.0}
{"tautomer_a": "CC(C)=C1N=CC=C(C2CC2)N1", "tautomer_b": "CC(C)c1nccc(C2CC2)n1", "delta_h_a_to_b_kj_per_mol": -105.7, "delta_g_a_to_b_kj_per_mol": -100.7}
{"tautomer_a": "C=C(O)N=C1C=CC(=O)CN1", "tautomer_b": "CC(=O)Nc1ccc(O)cn1", "delta_h_a_to_b_kj_per_mol": -154.8, "delta_g_a_to_b_kj_per_mol": -156.9}
{"tautomer_a": "CC(=O)NC1=NCC(=O)C=C1", "tautomer_b": "CC(=O)Nc1ccc(O)cn1", "delta_h_a_to_b_kj_per_mol": -70.7, "delta_g_a_to_b_kj_per_mol": -68.2}
{"tautomer_a": "CC(=O)N=c1ccc(O)c[nH]1", "tautomer_b": "CC(=O)Nc1ccc(O)cn1", "delta_h_a_to_b_kj_per_mol": -42.5, "delta_g_a_to_b_kj_per_mol": -44.9}
{"tautomer_a": "C=C(O)NC1=NCC(=O)C=C1", "tautomer_b": "CC(=O)Nc1ccc(O)cn1", "delta_h_a_to_b_kj_per_mol": -149.0, "delta_g_a_to_b_kj_per_mol": -150.8}
{"tautomer_a": "NCC1=C(O)NC1", "tautomer_b": "NCC1CNC1=O", "delta_h_a_to_b_kj_per_mol": -126.5, "delta_g_a_to_b_kj_per_mol": -126.8}
{"tautomer_a": "NCC1CN=C1O", "tautomer_b": "NCC1CNC1=O", "delta_h_a_to_b_kj_per_mol": -71.2, "delta_g_a_to_b_kj_per_mol": -71.1}